Computed acidities of CC(=O)OCC(N)CCl (gas phase, 298.15 K, ±0.5 kcal/mol)

| ion formed | atom | deprotonation enthalpy (kcal/mol) |
| --- | --- | --- |
| [CH2-]C(=O)OCC(N)CCl | C | 364.9 |